## Computed deprotonation enthalpies (gas phase, 298.15 K, ±2 kJ/mol)

### CC(=O)OC1CCCC(CO)C1

ion formed	atom	deprotonation enthalpy (kJ/mol)
[CH2-]C(=O)OC1CCCC(CO)C1	C	1530
CC(=O)OC1CCCC(C[O-])C1	O	1549

### Nc1ccc2nc(F)[nH]c2c1

ion formed	atom	deprotonation enthalpy (kJ/mol)
Nc1ccc2nc(F)[n-]c2c1	N	1397
[NH-]c1ccc2nc(F)[nH]c2c1	N	1521